# Proton affinities of NCF (computed, isolated molecules, 298.15 K, machine-learned potential, ±1.5 kJ/mol)

ion formed: atom; proton affinity (kJ/mol)
[NH3+]CF: N; 829